Relaxed molecules: computed positions (Å); atoms in the order of the SMILES, hydrogens last

**O=C(O)CCOCOCC(F)F**

22
O=C(O)CCOCOCC(F)F
O 1.309 0.327 -1.286
C 1.336 1.484 -0.958
O 1.453 2.488 -1.845
C 1.281 1.993 0.458
C 0.648 0.983 1.382
O -0.733 0.912 1.053
C -1.338 -0.253 1.536
O -0.889 -1.404 0.884
C -1.305 -1.460 -0.465
C -0.413 -2.436 -1.179
F -0.583 -3.686 -0.679
F -0.783 -2.475 -2.488
H 1.511 2.076 -2.717
H 2.307 2.196 0.769
H 0.741 2.937 0.481
H 1.115 0.008 1.249
H 0.760 1.297 2.424
H -2.410 -0.110 1.392
H -1.108 -0.407 2.592
H -2.341 -1.803 -0.540
H -1.196 -0.491 -0.949
H 0.640 -2.176 -1.117

Angles: O1–C2–O3 123°, O1–C2–C4 126°, O3–C2–C4 112°, C2–C4–C5 111°, C4–C5–O6 107°, C5–O6–C7 112°, O6–C7–O8 113°, C7–O8–C9 113°, O8–C9–C10 108°, C9–C10–F11 110°, C9–C10–F12 108°, F11–C10–F12 107°

**FC(F)(F)O[C@H]1C=CCC[C@@H]1Cl**

20
FC(F)(F)O[C@H]1C=CCC[C@@H]1Cl
F -2.026 1.632 2.336
C -2.298 1.237 1.087
F -2.194 2.329 0.316
F -3.549 0.819 1.048
O -1.506 0.240 0.680
C -0.086 0.564 0.599
C 0.661 -0.555 1.247
C 1.345 -1.464 0.552
C 1.430 -1.477 -0.943
C 0.366 -0.595 -1.580
C 0.255 0.743 -0.876
Cl 1.799 1.649 -0.988
H 0.087 1.499 1.130
H 0.618 -0.601 2.326
H 1.883 -2.236 1.089
H 2.426 -1.146 -1.246
H 1.324 -2.501 -1.304
H -0.611 -1.075 -1.494
H 0.570 -0.440 -2.638
H -0.493 1.378 -1.340

Angles: F1–C2–F3 106°, F1–C2–F4 108°, F1–C2–O5 113°, F3–C2–F4 108°, F3–C2–O5 113°, F4–C2–O5 108°, C2–O5–C6 115°, O5–C6–C7 107°, O5–C6–C11 107°, C7–C6–C11 113°, C6–C7–C8 123°, C7–C8–C9 124°, C8–C9–C10 112°, C9–C10–C11 112°, C6–C11–C10 111°, C6–C11–Cl12 108°, C10–C11–Cl12 111°

**CN(C)/C=C/C(=O)OCOc1ccccc1**

31
CN(C)/C=C/C(=O)OCOc1ccccc1
C 2.279 2.669 -2.365
N 2.964 1.398 -2.324
C 3.621 0.967 -3.539
C 2.600 0.483 -1.400
C 1.710 0.653 -0.393
C 1.509 -0.451 0.528
O 2.068 -1.522 0.517
O 0.565 -0.121 1.467
C 0.204 -1.157 2.358
O -0.789 -1.982 1.826
C -2.061 -1.479 1.751
C -3.052 -2.411 1.444
C -4.373 -2.007 1.346
C -4.721 -0.674 1.553
C -3.727 0.247 1.854
C -2.392 -0.143 1.951
H 2.281 3.122 -1.376
H 2.801 3.331 -3.052
H 1.242 2.559 -2.697
H 4.135 0.027 -3.355
H 4.352 1.710 -3.849
H 2.907 0.820 -4.355
H 3.098 -0.476 -1.476
H 1.133 1.550 -0.247
H 1.055 -1.801 2.545
H -0.147 -0.660 3.260
H -2.763 -3.440 1.291
H -5.136 -2.735 1.109
H -5.751 -0.359 1.477
H -3.981 1.287 2.007
H -1.630 0.594 2.148

Angles: C1–N2–C3 117°, C1–N2–C4 119°, C3–N2–C4 120°, N2–C4–C5 127°, C4–C5–C6 118°, C5–C6–O7 127°, C5–C6–O8 110°, O7–C6–O8 123°, C6–O8–C9 116°, O8–C9–O10 112°, C9–O10–C11 118°, O10–C11–C12 115°, O10–C11–C16 124°, C12–C11–C16 120°, C11–C12–C13 120°, C12–C13–C14 120°, C13–C14–C15 119°, C14–C15–C16 121°, C11–C16–C15 119°

**O=C(CS)CCl**

11
O=C(CS)CCl
O 0.381 1.826 0.138
C 0.296 0.620 0.145
C 0.208 -0.173 -1.135
S -1.526 -0.628 -1.426
C 0.198 -0.135 1.456
Cl 1.528 -1.317 1.586
H 0.747 -1.114 -1.058
H 0.596 0.417 -1.959
H -1.978 0.627 -1.538
H -0.735 -0.690 1.510
H 0.284 0.566 2.279

Angles: O1–C2–C3 122°, O1–C2–C5 120°, C3–C2–C5 118°, C2–C3–S4 109°, C2–C5–Cl6 110°